Torsional profiles of C=Cc1ccc(C2CC2)cc1, computed (isolated molecules, the rest relaxed at each angle, atoms numbered as in the SMILES, hydrogens last, ±0.4 kJ/mol)

C1-C2-C3-C4 angle (degrees)  torsional energy (kJ/mol)
0                            0
15                           0
30                           1
45                           4
60                           9
75                           13
90                           15
105                          13
120                          9
135                          4
150                          1
165                          0
180                          0
195                          0
210                          1
225                          4
240                          9
255                          13
270                          15
285                          13
300                          9
315                          4
330                          1
345                          0